Calculated enthalpies of isomers (isolated molecules, 298.15 K, ±0.013 eV)

C12H14FNO:

isomer                          relative enthalpy (eV)
C=C[C@@H](N/C=C/F)c1ccc(OC)cc1  0.095
C=C[C@@H](N/C=C\F)c1ccc(OC)cc1  0.000

C10H21N3O5S2:

isomer                                               relative enthalpy (eV)
CS[C@@H]1NCO[C@@H](C(=O)OCS(N)(=O)=O)[C@]1(C)N(C)C   0.394
CS[C@@H]1NCO[C@H](C(=O)OCS(N)(=O)=O)[C@@]1(C)N(C)C   0.000
CS[C@@H]1NCO[C@H](C(=O)OCS(N)(=O)=O)[C@]1(C)N(C)C    0.319
CS[C@@H]1NCO[C@@H](C(=O)OCS(N)(=O)=O)[C@@]1(C)N(C)C  0.107

C6H10N2OS:

isomer                  relative enthalpy (eV)
CN(C)c1nc(CO)cs1        0.122
CSC[C@@](N)(C#N)C(C)=O  0.143
CSCC(=O)N(C)CC#N        0.000